Computed conformers (gas phase, atoms numbered as in the SMILES, hydrogens last, from a machine-learned potential, ±0.004 eV):

**NC(=O)CS(=O)(=O)NCF**

conformer	shape	relative energy (eV)
1	H11-N1-C2-O3 6°; N1-C2-C4-S5 127°; C2-C4-S5-O6 -49°; C4-S5-N8-C9 82°; S5-N8-C9-F10 -71°; hydrogen bond N8-H···O3 2.15 Å	0.000
2	H11-N1-C2-O3 -8°; N1-C2-C4-S5 -49°; C2-C4-S5-O6 67°; C4-S5-N8-C9 -74°; S5-N8-C9-F10 77°; hydrogen bond N1-H···O6 2.12 Å	0.051
3	H11-N1-C2-O3 171°; N1-C2-C4-S5 49°; C2-C4-S5-O6 65°; C4-S5-N8-C9 -73°; S5-N8-C9-F10 79°; hydrogen bond N1-H···O7 2.13 Å	0.059
4	H11-N1-C2-O3 10°; N1-C2-C4-S5 101°; C2-C4-S5-O6 -53°; C4-S5-N8-C9 81°; S5-N8-C9-F10 114°	0.155

**Fc1ccc(-c2ccnc(C(F)F)n2)cc1**

conformer	shape	relative energy (eV)
1	C4-C5-C6-C7 162°; N9-C10-C11-F12 -126°	0.000
2	C4-C5-C6-C7 -22°; N9-C10-C11-F12 54°	0.021

**FC(F)(F)O[N@]1C[C@H]1c1ccncc1**

conformer	shape	relative energy (eV)
1	F1-C2-O5-N6 62°; C2-O5-N6-C7 -172°; C7-C8-C9-C10 50°	0.000
2	F1-C2-O5-N6 -60°; C2-O5-N6-C7 -156°; C7-C8-C9-C10 -131°	0.004

**CN(C)[C@H]1N[C@H](C(N)=O)C[C@H]1S(=O)(=O)c1ncn[nH]1**

conformer	shape	relative energy (eV)
1	C1-N2-C4-N5 168°; N5-C6-C7-N8 22°; C6-C7-N8-H29 -6°; C10-C11-S12-O13 -59°; C11-S12-C15-N16 67°; hydrogen bond N5-H···O14 2.18 Å	0.000
2	C1-N2-C4-N5 176°; N5-C6-C7-N8 20°; C6-C7-N8-H29 179°; C10-C11-S12-O13 54°; C11-S12-C15-N16 -57°	0.055
3	C1-N2-C4-N5 167°; N5-C6-C7-N8 27°; C6-C7-N8-H29 179°; C10-C11-S12-O13 -158°; C11-S12-C15-N16 -56°; hydrogen bond N5-H···N16 2.12 Å	0.057
4	C1-N2-C4-N5 70°; N5-C6-C7-N8 168°; C6-C7-N8-H29 -3°; C10-C11-S12-O13 -72°; C11-S12-C15-N16 111°; hydrogen bond N5-H···O9 2.17 Å; hydrogen bond N19-H···N2 1.98 Å	0.097
5	C1-N2-C4-N5 -45°; N5-C6-C7-N8 162°; C6-C7-N8-H29 -8°; C10-C11-S12-O13 50°; C11-S12-C15-N16 51°; hydrogen bond N5-H···O9 2.12 Å	0.101

**CN(C)[C@H]1N[C@H](C(N)=O)C[C@@H]1S(=O)(=O)c1ncn[nH]1**

conformer	shape	relative energy (eV)
1	C1-N2-C4-N5 -70°; N5-C6-C7-N8 24°; C6-C7-N8-H29 -17°; C10-C11-S12-O13 37°; C11-S12-C15-N16 -80°	0.000
2	C1-N2-C4-N5 -53°; N5-C6-C7-N8 15°; C6-C7-N8-H29 -2°; C10-C11-S12-O13 58°; C11-S12-C15-N16 -57°	0.058
3	C1-N2-C4-N5 -64°; N5-C6-C7-N8 -18°; C6-C7-N8-H29 -174°; C10-C11-S12-O13 -52°; C11-S12-C15-N16 55°	0.064
4	C1-N2-C4-N5 -51°; N5-C6-C7-N8 180°; C6-C7-N8-H29 7°; C10-C11-S12-O13 -73°; C11-S12-C15-N16 -61°	0.080
5	C1-N2-C4-N5 79°; N5-C6-C7-N8 -19°; C6-C7-N8-H29 -3°; C10-C11-S12-O13 74°; C11-S12-C15-N16 75°	0.086